## Reaction energies, calculated (gas phase, 298.15 K, from a machine-learned potential, ±2 kJ/mol)

reaction: reaction enthalpy (kJ/mol); Gibbs energy of reaction (kJ/mol); log10 K
CN(C)C=CC(=O)O + hydrogen chloride (Cl) → CN(C)CC(Cl)C(=O)O: -2; 48; -8.3
CN(C)C=CC(=O)O + bromine (BrBr) → CN(C)C(Br)C(Br)C(=O)O: -74; -24; 4.2
CN(C)C=CC(=O)O + hydrogen bromide (Br) → CN(C)C(Br)CC(=O)O: -50; -3; 0.6
CN(C)C=CC(=O)O + 1,3-butadiene (C=CC=C) → CN(C)C1CC=CCC1C(=O)O: -124; -55; 9.6